## Acidities (calculated, gas phase, 298.15 K, from a machine-learned potential, ±0.02 eV)

### O=[N+]([O-])CC=CCCc1ccccc1

ion formed,atom,deprotonation enthalpy (eV)
O=[N+]([O-])[CH-]C=CCCc1ccccc1,C,14.882

### O=[N+]([O-])CC=CCCl

ion formed,atom,deprotonation enthalpy (eV)
O=[N+]([O-])[CH-]C=CCCl,C,14.530